Calculated bond dissociation enthalpies (isolated molecules, 298.15 K, from a machine-learned potential, ±2 kJ/mol)

**CSCSCSC**

bond: radicals formed; bond dissociation enthalpy (kJ/mol)
- C-S: methyl radical, [CH3] + CSCSC[S]; 304.6
- C-S: C[S] + [CH2]SCSC; 276.3
- C-S: [CH2]SC + CSC[S]; 278.2
- C-H: [CH2]SCSCSC + hydrogen atom, [H]; 387.9
- C-H: CS[CH]SCSC + hydrogen atom, [H]; 374.3

**CSCSCc1ccc(F)cc1**

- C-S: methyl radical, [CH3] + Fc1ccc(CSC[S])cc1; 311.7
- C-S: C[S] + [CH2]SCc1ccc(F)cc1; 285.4
- C-S: [CH2]SC + Fc1ccc(C[S])cc1; 291.8
- C-S: CSC[S] + [CH2]c1ccc(F)cc1; 267.7
- C-C: [CH2]SCSC + Fc1cc[c]cc1; 411.8
- C-F: CSCSCc1cc[c]cc1 + fluorine atom, [F]; 529.7
- C-H: [CH2]SCSCc1ccc(F)cc1 + hydrogen atom, [H]; 395.4
- C-H: CS[CH]SCc1ccc(F)cc1 + hydrogen atom, [H]; 380.0
- C-H: CSCS[CH]c1ccc(F)cc1 + hydrogen atom, [H]; 358.3
- C-H: CSCSCc1[c]cc(F)cc1 + hydrogen atom, [H]; 474.5
- C-H: CSCSCc1c[c]c(F)cc1 + hydrogen atom, [H]; 481.5

**CSC[SiH3]**

- C-S: methyl radical, [CH3] + [SiH3]C[S]; 297.8
- C-S: C[S] + [CH2][SiH3]; 294.2
- C-Si: [CH2]SC + [SiH3]; 327.8
- C-H: [CH2]SC[SiH3] + hydrogen atom, [H]; 391.8
- C-H: CS[CH][SiH3] + hydrogen atom, [H]; 368.0
- Si-H: CSC[SiH2] + hydrogen atom, [H]; 388.4

**CSCc1ccc(C#N)cc1**

- C-S: methyl radical, [CH3] + N#Cc1ccc(C[S])cc1; 315.0
- C-S: C[S] + [CH2]c1ccc(C#N)cc1; 254.2
- C-C: [CH2]SC + N#Cc1cc[c]cc1; 403.4
- C-C: CSCc1cc[c]cc1 + [C]#N; 561.1
- C-H: [CH2]SCc1ccc(C#N)cc1 + hydrogen atom, [H]; 395.5
- C-H: CS[CH]c1ccc(C#N)cc1 + hydrogen atom, [H]; 344.8
- C-H: CSCc1[c]cc(C#N)cc1 + hydrogen atom, [H]; 476.7
- C-H: CSCc1c[c]c(C#N)cc1 + hydrogen atom, [H]; 478.9

**CSCc1ccc(C(F)(F)F)cc1**

- C-S: methyl radical, [CH3] + FC(F)(F)c1ccc(C[S])cc1; 314.8
- C-S: C[S] + [CH2]c1ccc(C(F)(F)F)cc1; 257.2
- C-C: [CH2]SC + FC(F)(F)c1cc[c]cc1; 402.9
- C-C: CSCc1cc[c]cc1 + F[C](F)F; 463.9
- C-F: CSCc1ccc([C](F)F)cc1 + fluorine atom, [F]; 498.6
- C-H: [CH2]SCc1ccc(C(F)(F)F)cc1 + hydrogen atom, [H]; 395.1
- C-H: CS[CH]c1ccc(C(F)(F)F)cc1 + hydrogen atom, [H]; 348.3
- C-H: CSCc1[c]cc(C(F)(F)F)cc1 + hydrogen atom, [H]; 474.3
- C-H: CSCc1c[c]c(C(F)(F)F)cc1 + hydrogen atom, [H]; 477.0

**CSCc1ccc(C)cc1**

- C-S: methyl radical, [CH3] + Cc1ccc(C[S])cc1; 313.5
- C-S: C[S] + [CH2]c1ccc(C)cc1; 256.9
- C-C: [CH2]SC + Cc1cc[c]cc1; 402.0
- C-C: CSCc1cc[c]cc1 + methyl radical, [CH3]; 432.6
- C-H: [CH2]SCc1ccc(C)cc1 + hydrogen atom, [H]; 394.0
- C-H: CS[CH]c1ccc(C)cc1 + hydrogen atom, [H]; 351.0
- C-H: CSCc1[c]cc(C)cc1 + hydrogen atom, [H]; 471.0
- C-H: CSCc1c[c]c(C)cc1 + hydrogen atom, [H]; 470.2
- C-H: [CH2]c1ccc(CSC)cc1 + hydrogen atom, [H]; 373.3

**CSCc1ccc(F)cc1**

- C-S: methyl radical, [CH3] + Fc1ccc(C[S])cc1; 314.2
- C-S: C[S] + [CH2]c1ccc(F)cc1; 257.7
- C-C: [CH2]SC + Fc1cc[c]cc1; 403.7
- C-F: CSCc1cc[c]cc1 + fluorine atom, [F]; 529.6
- C-H: [CH2]SCc1ccc(F)cc1 + hydrogen atom, [H]; 394.4
- C-H: CS[CH]c1ccc(F)cc1 + hydrogen atom, [H]; 351.5
- C-H: CSCc1[c]cc(F)cc1 + hydrogen atom, [H]; 472.8
- C-H: CSCc1c[c]c(F)cc1 + hydrogen atom, [H]; 481.9

**CSCc1ccco1**

- C-S: methyl radical, [CH3] + [S]Cc1ccco1; 313.3
- C-S: C[S] + [CH2]c1ccco1; 240.9
- C-C: [CH2]SC + [c]1ccco1; 436.0
- C-H: [CH2]SCc1ccco1 + hydrogen atom, [H]; 393.7
- C-H: CS[CH]c1ccco1 + hydrogen atom, [H]; 345.0
- C-H: CSCc1[c]cco1 + hydrogen atom, [H]; 501.8
- C-H: CSCc1c[c]co1 + hydrogen atom, [H]; 501.5
- C-H: CSCc1cc[c]o1 + hydrogen atom, [H]; 501.5